Computed isomers of C8H13BrO (isolated molecules, 298.15 K, ±0.5 kcal/mol)

| isomer | enthalpy above the lowest of these (kcal/mol) |
| --- | --- |
| CC(=O)[C@@H]1CCCC[C@H]1Br | 0.0 |
| CC(=O)[C@@H]1CCC[C@@H](Br)C1 | 0.1 |
| CC(=O)[C@H]1CC[C@H](Br)CC1 | 0.4 |
| OCC[C@@H]1CCC=C[C@@H]1Br | 18.4 |
| COC[C@@H]1C=CCC[C@H]1Br | 27.9 |
| Br[C@H]1CC[C@H]([C@@H]2CO2)CC1 | 28.7 |
| C=C[C@@H](CO)C[C@@H](Br)C=C | 40.2 |
| C=C[C@@H](CC)OC/C=C\Br | 49.1 |